Vibrations, calculated (gas phase, harmonic):

C#CC[C@H](NCS)Oc1cncnc1, C9H11N3OS

Harmonic vibrations (cm^-1): 23, 42, 44, 58, 97, 158, 163, 193, 232, 254, 296, 334, 366, 409, 424, 438, 509, 526, 580, 623, 642, 656, 667, 682, 712, 738, 792, 855, 888, 905, 964, 972, 990, 1016, 1046, 1050, 1088, 1126, 1140, 1185, 1204, 1220, 1242, 1286, 1304, 1315, 1334, 1373, 1404, 1414, 1455, 1472, 1474, 1479, 1521, 1602, 1624, 2179, 2702, 2992, 3063, 3101, 3112, 3163, 3179, 3190, 3203, 3461, 3540
Zero-point energy: 120.8 kcal/mol
Entropy at 298.15 K (vibrations below 60 cm^-1 counted as 60): 497.6 J/(mol K)
Rotational constants (GHz): 0.811, 0.380, 0.309

C#CC[C@@H]1C=C[C@@H](c2cccs2)C=C1, C13H12S

Harmonic vibrations (cm^-1): 18, 25, 68, 80, 118, 140, 234, 244, 336, 337, 340, 421, 436, 509, 534, 577, 586, 605, 644, 651, 661, 675, 709, 751, 757, 809, 825, 840, 875, 912, 918, 938, 964, 988, 996, 1005, 1036, 1060, 1072, 1098, 1120, 1186, 1191, 1214, 1223, 1226, 1287, 1304, 1339, 1344, 1381, 1396, 1415, 1446, 1480, 1481, 1575, 1685, 1731, 2174, 3001, 3007, 3042, 3088, 3148, 3159, 3174, 3180, 3204, 3223, 3254, 3463
Zero-point energy: 130.0 kcal/mol
Entropy at 298.15 K (vibrations below 60 cm^-1 counted as 60): 472.5 J/(mol K)
Rotational constants (GHz): 1.928, 0.285, 0.278

O=C(O)/C=N/C(=O)Cc1ccc(Cl)cc1, C10H8ClNO3

Harmonic vibrations (cm^-1): 18, 24, 33, 64, 91, 129, 150, 182, 231, 267, 328, 354, 394, 415, 417, 493, 511, 576, 632, 642, 656, 671, 714, 721, 774, 828, 847, 859, 892, 926, 956, 969, 987, 997, 1037, 1107, 1122, 1133, 1199, 1220, 1244, 1257, 1300, 1316, 1339, 1343, 1403, 1440, 1476, 1531, 1621, 1646, 1700, 1790, 1842, 3073, 3125, 3137, 3180, 3182, 3214, 3215, 3679
Zero-point energy: 103.8 kcal/mol
Entropy at 298.15 K (vibrations below 60 cm^-1 counted as 60): 498.0 J/(mol K)
Rotational constants (GHz): 0.742, 0.311, 0.247

O=C(O)/C=N\C(=O)Cc1ccc(Cl)cc1, C10H8ClNO3

Harmonic vibrations (cm^-1): 18, 33, 54, 62, 102, 140, 143, 223, 247, 286, 325, 356, 359, 416, 449, 480, 512, 554, 585, 642, 650, 683, 718, 732, 764, 774, 838, 844, 870, 913, 951, 953, 967, 984, 1038, 1120, 1122, 1172, 1180, 1199, 1212, 1231, 1311, 1324, 1337, 1342, 1425, 1439, 1458, 1533, 1622, 1648, 1727, 1775, 1819, 3055, 3122, 3159, 3182, 3192, 3212, 3213, 3766
Zero-point energy: 103.7 kcal/mol
Entropy at 298.15 K (vibrations below 60 cm^-1 counted as 60): 494.1 J/(mol K)
Rotational constants (GHz): 0.915, 0.324, 0.277